**Reaction energies, computed (gas phase, 298.15 K, ±3 kJ/mol)**

reaction	heat of reaction (kJ/mol)	ΔG (kJ/mol)
SC1CCCC(Cl)O1 + ClCl ⇌ SC1OC(Cl)CCC1Cl + Cl	-124.4	-120.3